## Dissociation curves (calculated, gas phase, molecules kept rigid in the shapes that they have in contact, zero with the same shapes far apart, from a machine-learned potential, ±0.1 kcal/mol)

### N[C@@H]1CC[C@@H]1Cl and acetamide (CC(N)=O), Cl···H

distance (Å)  interaction energy (kcal/mol)
2.05          -2.6
2.25          -6.3
2.45          -7.2
2.65          -6.7
2.85          -5.8
3.15          -4.4
3.45          -3.2
3.95          -1.9
4.45          -1.2
5.45          -0.5
6.45          -0.2
8.45          -0.1

### CC(C)(C)CN and fluoromethane (CF), N···C

distance (Å)  interaction energy (kcal/mol)
2.89          -1.3
3.09          -3.3
3.29          -3.7
3.49          -3.5
3.69          -3.0
3.99          -2.3
4.29          -1.7
4.79          -1.0
5.29          -0.7
6.29          -0.3
7.29          -0.2
9.29          -0.1

### FC(F)Cl and hydrogen fluoride (F), Cl···H

distance (Å)  interaction energy (kcal/mol)
2.03          -0.5
2.23          -2.7
2.43          -3.2
2.63          -3.0
2.83          -2.5
3.13          -1.7
3.43          -1.1
3.93          -0.5
4.43          -0.2
5.43          0.0
6.43          0.0
8.43          0.0

### CP(C)BCBr and acetaldehyde (CC=O), Br···C

distance (Å)  interaction energy (kcal/mol)
3.29          -4.5
3.49          -5.5
3.69          -5.7
3.89          -5.6
4.09          -5.2
4.39          -4.5
4.69          -3.8
5.19          -2.7
5.69          -1.8
6.69          -0.8
7.69          -0.4
9.69          -0.1

### trimethylamine (CN(C)C) and butane (CCCC), N···C

distance (Å)  interaction energy (kcal/mol)
3.14          -1.3
3.34          -2.6
3.54          -2.9
3.74          -2.7
3.94          -2.4
4.24          -1.8
4.54          -1.3
5.04          -0.8
5.54          -0.5
6.54          -0.2
7.54          -0.1
9.54          0.0

### [SiH3]CP and benzonitrile (N#Cc1ccccc1), P···C

distance (Å)  interaction energy (kcal/mol)
3.29          -1.6
3.49          -3.4
3.69          -3.8
3.89          -3.6
4.09          -3.1
4.39          -2.4
4.69          -1.7
5.19          -1.0
5.69          -0.5
6.69          -0.2
7.69          -0.1
9.69          0.0